Proton affinities (calculated, gas phase, 298.15 K, ±1.8 kJ/mol)

**O=C=NCF**

ion formed: atom; proton affinity (kJ/mol)
O=C=[NH+]CF: N; 729.4
[OH+]=C=NCF: O; 675.2

**CCC(Br)C=O**

CCC(Br)C=[OH+]: O; 780.1

**CC(=O)OC(=O)CO**

CC(=O)OC(=[OH+])CO: O; 826.0
CC(=[OH+])OC(=O)CO: O; 811.3